# Conformers, computed (isolated molecules, atoms numbered as in the SMILES, hydrogens last, ±0.004 eV)

## COC[C@@](O)(OC)P(C)C

conformer: shape | ΔE (eV)
- 1: C1-O2-C3-C4 -93°; O2-C3-C4-O5 -42°; C3-C4-O5-H16 32°; C3-C4-O6-C7 -165°; C3-C4-P8-C9 -43°; hydrogen bond O5-H···O2 2.04 Å | 0.000
- 2: C1-O2-C3-C4 180°; O2-C3-C4-O5 -42°; C3-C4-O5-H16 36°; C3-C4-O6-C7 -166°; C3-C4-P8-C9 -42°; hydrogen bond O5-H···O2 2.02 Å | 0.021
- 3: C1-O2-C3-C4 174°; O2-C3-C4-O5 -35°; C3-C4-O5-H16 24°; C3-C4-O6-C7 -62°; C3-C4-P8-C9 78°; hydrogen bond O5-H···O2 1.97 Å | 0.030
- 4: C1-O2-C3-C4 174°; O2-C3-C4-O5 -57°; C3-C4-O5-H16 54°; C3-C4-O6-C7 45°; C3-C4-P8-C9 71° | 0.083

## COC[C@@](O)(OC)[S@@](C)=O

- 1: C1-O2-C3-C4 91°; O2-C3-C4-O5 163°; C3-C4-O5-H16 -142°; C3-C4-O6-C7 -176°; C3-C4-S8-C9 37°; hydrogen bond O5-H···O10 1.80 Å | 0.000
- 2: C1-O2-C3-C4 179°; O2-C3-C4-O5 171°; C3-C4-O5-H16 -152°; C3-C4-O6-C7 -64°; C3-C4-S8-C9 40°; hydrogen bond O5-H···O10 1.86 Å | 0.070
- 3: C1-O2-C3-C4 -90°; O2-C3-C4-O5 45°; C3-C4-O5-H16 -145°; C3-C4-O6-C7 -175°; C3-C4-S8-C9 40°; hydrogen bond O5-H···O10 1.80 Å | 0.079
- 4: C1-O2-C3-C4 178°; O2-C3-C4-O5 159°; C3-C4-O5-H16 -158°; C3-C4-O6-C7 52°; C3-C4-S8-C9 45°; hydrogen bond O5-H···O10 1.90 Å | 0.117
- 5: C1-O2-C3-C4 -170°; O2-C3-C4-O5 52°; C3-C4-O5-H16 -148°; C3-C4-O6-C7 -170°; C3-C4-S8-C9 42°; hydrogen bond O5-H···O10 1.82 Å | 0.127

## COC[C@@](O)(OC)c1ccc(F)cc1

- 1: C1-O2-C3-C4 -93°; O2-C3-C4-O5 -46°; C3-C4-O5-H20 37°; C3-C4-O6-C7 -175°; C3-C4-C8-C9 -77°; hydrogen bond O5-H···O2 2.10 Å | 0.000
- 2: C1-O2-C3-C4 -178°; O2-C3-C4-O5 50°; C3-C4-O5-H20 -28°; C3-C4-O6-C7 -175°; C3-C4-C8-C9 108°; hydrogen bond O5-H···O2 2.07 Å | 0.112
- 3: C1-O2-C3-C4 -177°; O2-C3-C4-O5 -173°; C3-C4-O5-H20 -173°; C3-C4-O6-C7 -50°; C3-C4-C8-C9 80° | 0.132
- 4: C1-O2-C3-C4 174°; O2-C3-C4-O5 -42°; C3-C4-O5-H20 29°; C3-C4-O6-C7 -63°; C3-C4-C8-C9 95°; hydrogen bond O5-H···O2 2.01 Å | 0.147

## COC[C@@](O)(OC)c1cccs1

- 1: C1-O2-C3-C4 -93°; O2-C3-C4-O5 -45°; C3-C4-O5-H18 35°; C3-C4-O6-C7 -174°; C3-C4-C8-C9 -76°; hydrogen bond O5-H···O2 2.09 Å | 0.000
- 2: C1-O2-C3-C4 -94°; O2-C3-C4-O5 -46°; C3-C4-O5-H18 36°; C3-C4-O6-C7 -174°; C3-C4-C8-C9 103°; hydrogen bond O5-H···O2 2.09 Å | 0.003
- 3: C1-O2-C3-C4 173°; O2-C3-C4-O5 -47°; C3-C4-O5-H18 38°; C3-C4-O6-C7 -172°; C3-C4-C8-C9 -78°; hydrogen bond O5-H···O2 2.06 Å | 0.027
- 4: C1-O2-C3-C4 -178°; O2-C3-C4-O5 51°; C3-C4-O5-H18 -33°; C3-C4-O6-C7 -177°; C3-C4-C8-C9 115°; hydrogen bond O5-H···O2 2.09 Å | 0.099
- 5: C1-O2-C3-C4 97°; O2-C3-C4-O5 48°; C3-C4-O5-H18 -29°; C3-C4-O6-C7 -175°; C3-C4-C8-C9 113°; hydrogen bond O5-H···O2 2.11 Å | 0.103

## COC[C@@H](O)OC

- 1: C1-O2-C3-C4 -90°; O2-C3-C4-O5 -46°; C3-C4-O5-H14 37°; C3-C4-O6-C7 176°; hydrogen bond O5-H···O2 2.14 Å | 0.000
- 2: C1-O2-C3-C4 179°; O2-C3-C4-O5 -47°; C3-C4-O5-H14 42°; C3-C4-O6-C7 175°; hydrogen bond O5-H···O2 2.12 Å | 0.016
- 3: C1-O2-C3-C4 -178°; O2-C3-C4-O5 54°; C3-C4-O5-H14 -41°; C3-C4-O6-C7 174°; hydrogen bond O5-H···O2 2.17 Å | 0.060
- 4: C1-O2-C3-C4 91°; O2-C3-C4-O5 169°; C3-C4-O5-H14 60°; C3-C4-O6-C7 168° | 0.092
- 5: C1-O2-C3-C4 179°; O2-C3-C4-O5 167°; C3-C4-O5-H14 64°; C3-C4-O6-C7 166° | 0.095

## COCC[C@@](O)(OC)C(F)F

- 1: C1-O2-C3-C4 -176°; O2-C3-C4-C5 61°; C3-C4-C5-O6 -67°; C4-C5-O6-H19 38°; C4-C5-O7-C8 179°; hydrogen bond O6-H···O2 1.88 Å | 0.000
- 2: C1-O2-C3-C4 171°; O2-C3-C4-C5 -59°; C3-C4-C5-O6 63°; C4-C5-O6-H19 -33°; C4-C5-O7-C8 -64°; hydrogen bond O6-H···O2 1.86 Å | 0.072
- 3: C1-O2-C3-C4 174°; O2-C3-C4-C5 -57°; C3-C4-C5-O6 58°; C4-C5-O6-H19 -30°; C4-C5-O7-C8 -169°; hydrogen bond O6-H···O2 1.83 Å | 0.109
- 4: C1-O2-C3-C4 -179°; O2-C3-C4-C5 176°; C3-C4-C5-O6 -177°; C4-C5-O6-H19 -170°; C4-C5-O7-C8 -60° | 0.149
- 5: C1-O2-C3-C4 -176°; O2-C3-C4-C5 62°; C3-C4-C5-O6 -68°; C4-C5-O6-H19 41°; C4-C5-O7-C8 54°; hydrogen bond O6-H···O2 1.89 Å | 0.169